# Calculated reaction thermochemistry (gas phase, 298.15 K, ±0.4 to 0.9 kcal/mol)

reaction,type,heat of reaction (kcal/mol),ΔG (kcal/mol)
O=C1CC([N+](=O)[O-])CCN1 + 3 [H][H] -> NC1CCNC(=O)C1 + 2 O,reduction of the nitro group with hydrogen,-104.4,-101.1
O=C1CC([N+](=O)[O-])CCN1 + ClCl -> O=C1CC([N+](=O)[O-])C(Cl)CN1 + Cl,chlorination of a saturated carbon,-27.2,-26.9
O=C1CC([N+](=O)[O-])CCN1 + ClCl -> O=C1NCCC([N+](=O)[O-])C1Cl + Cl,chlorination of a saturated carbon,-23.8,-23.5
C=CC(=O)OCC(C)C + C -> C=C + CC(=O)OCC(C)C,exchange of groups with methane,4.8,3.2
C=CC(=O)OCC(C)C + Cl -> CC(C)COC(=O)C(C)Cl,addition of hydrogen chloride to the C=C bond,-13.4,-2.6
C=CC(=O)OCC(C)C + Br -> CC(C)COC(=O)C(C)Br,addition of hydrogen bromide to the C=C bond,-16.0,-5.0
C=CC(=O)OCC(C)C + O -> CC(C)COC(=O)CCO,addition of water to the C=C bond,-10.7,0.7
CC(=O)c1cccc(C(=O)OCCO)c1 + O -> CC(O)(O)c1cccc(C(=O)OCCO)c1,hydration of the carbonyl group,-3.2,8.8
CC(=O)c1cccc(C(=O)OCCO)c1 + CO -> COC(C)(O)c1cccc(C(=O)OCCO)c1,addition of methanol to the carbonyl group,-7.4,6.0
CC(=O)c1cccc(C(=O)OCCO)c1 + ClCl -> CC(=O)c1ccc(Cl)c(C(=O)OCCO)c1 + Cl,chlorination of the aromatic ring,-24.8,-24.6
CC(=O)c1cccc(C(=O)OCCO)c1 + ClCl -> CC(=O)c1cccc(C(=O)OCC(O)Cl)c1 + Cl,chlorination of a saturated carbon,-33.2,-32.1
NCCC=S + C -> CCC=S + CN,exchange of groups with methane,4.9,2.9
NCCC=S + ClCl -> NCC(Cl)C=S + Cl,chlorination of a saturated carbon,-29.4,-28.7
NCCC=S + ClCl -> NC(Cl)CC=S + Cl,chlorination of a saturated carbon,-34.8,-34.0
NCCC=S + C -> CC=S + CCN,exchange of groups with methane,2.7,0.8